# Heats of reaction (computed, isolated molecules, 298.15 K, ±3 kJ/mol)

reaction	type	ΔH (kJ/mol)
COC(O)CNC(=O)c1cccc(C(=O)O)c1 = O=CCNC(=O)c1cccc(C(=O)O)c1 + methanol, CO	reverse of the addition of methanol to the carbonyl group	59.6
O=C(O)c1cccc(C(=O)NCC=NO)c1 + water, O = O=CCNC(=O)c1cccc(C(=O)O)c1 + hydroxylamine, NO	reverse of the oxime formation	52.2
N#CC(O)CNC(=O)c1cccc(C(=O)O)c1 = O=CCNC(=O)c1cccc(C(=O)O)c1 + hydrogen cyanide, C#N	reverse of the addition of hydrogen cyanide to the carbonyl group	62.8
O=CCNC(=O)c1ccccc1 + carbon dioxide, O=C=O = O=CCNC(=O)c1cccc(C(=O)O)c1	reverse of the loss of carbon dioxide	17.7
CCCc1cccc(C(=O)NCC=O)c1 = O=CCNC(=O)c1cccc(C2CC2)c1 + hydrogen, [H][H]	reverse of the opening of the three-membered ring with hydrogen	148.3
formaldehyde, C=O + CCNC(=O)c1cccc(C2CC2)c1 = O=CCNC(=O)c1cccc(C2CC2)c1 + methane, C	reverse of the exchange of groups with methane	-46.5
O=C(NCCO)c1cccc(C2CC2)c1 = O=CCNC(=O)c1cccc(C2CC2)c1 + hydrogen, [H][H]	reverse of the hydrogenation of the C=O bond	74.0
COC(O)CNC(=O)c1cccc(C2CC2)c1 = O=CCNC(=O)c1cccc(C2CC2)c1 + methanol, CO	reverse of the addition of methanol to the carbonyl group	58.1
O=CCNC(=O)c1ccc(Cl)c(Cl)c1 + hydrogen chloride, Cl = O=CCNC(=O)c1cccc(Cl)c1 + chlorine, ClCl	reverse of the chlorination of the aromatic ring	113.5
NCC=O + O=C(O)c1cccc(Cl)c1 = O=CCNC(=O)c1cccc(Cl)c1 + water, O	reverse of the hydrolysis of the C(=O)-N bond	-24.2
O=CCNC(=O)c1cc(Cl)cc(Cl)c1 + hydrogen chloride, Cl = O=CCNC(=O)c1cccc(Cl)c1 + chlorine, ClCl	reverse of the chlorination of the aromatic ring	118.2
O=CCNC(=O)c1cccc(Cl)c1[N+](=O)[O-] + water, O = O=CCNC(=O)c1cccc(Cl)c1 + nitric acid, O[N+](=O)[O-]	reverse of the nitration of the aromatic ring with nitric acid	85.6
O=C(O)CNC(=O)c1cccc(F)c1 + water, O = O=CCNC(=O)c1cccc(F)c1 + hydrogen peroxide, OO	reverse of the oxidation of the C(=O)-H group with hydrogen peroxide	367.0
O=C(NCC=NO)c1cccc(F)c1 + water, O = O=CCNC(=O)c1cccc(F)c1 + hydroxylamine, NO	reverse of the oxime formation	46.5
COC(O)CNC(=O)c1cccc(F)c1 = O=CCNC(=O)c1cccc(F)c1 + methanol, CO	reverse of the addition of methanol to the carbonyl group	57.9
O=CCNC(=O)c1cccc(F)c1Cl + hydrogen chloride, Cl = O=CCNC(=O)c1cccc(F)c1 + chlorine, ClCl	reverse of the chlorination of the aromatic ring	99.7